# Computed reaction enthalpies from bond strengths (gas phase, 298.15 K, bond dissociation enthalpies in kcal/mol, machine-learned potential, ±0.5 kcal/mol)

CSSCS(C)=O + OO -> CS(=O)CSSCO + O
Broken: C-H in CSSCS(C)=O 96.4, O-O in OO 50.1
Formed: C-O in CS(=O)CSSCO 94.8, H-O in O 118.6
ΔH = 146.5 - 213.4 = -66.9 kcal/mol